Computed electron affinities of radicals (gas phase, 298.15 K, from a machine-learned potential, ±0.5 kcal/mol):

radical             anion                electron affinity (kcal/mol)
[NH]C(=S)CCl        [NH-]C(=S)CCl        71.9
NC([O])C=CC(=O)C=O  NC([O-])C=CC(=O)C=O  66.5
O=C[CH]C(C=O)CCO    O=C[CH-]C(C=O)CCO    62.4
O=CC[C](C=O)CCO     O=CC[C-](C=O)CCO     53.3
COC(=O)[CH]C=O      COC(=O)[CH-]C=O      65.7